Proton affinities of COc1ccc(C=CCOO)cc1, calculated (isolated molecules, 298.15 K, from a machine-learned potential, ±2 kJ/mol)

ion formed,atom,proton affinity (kJ/mol)
C[OH+]c1ccc(C=CCOO)cc1,O,786